# Bonds broken and formed (calculated, isolated molecules, 298.15 K, bond dissociation enthalpies in kJ/mol, machine-learned potential, ±2 kJ/mol)

CC(CN)CCCO + bromine, BrBr -> bromomethane, CBr + NCC(Br)CCCO
Broken: C-C in CC(CN)CCCO 359.8, Br-Br in bromine, BrBr 192.5
Formed: C-Br in bromomethane, CBr 293.5, C-Br in NCC(Br)CCCO 289.9
ΔH = 552.3 - 583.4 = -31.1 kJ/mol